Calculated enthalpies of isomers of C11H10ClNO2S (gas phase, 298.15 K, machine-learned potential, ±1.1 kJ/mol):

isomer: enthalpy above the lowest of these (kJ/mol)
C=C[C@H](S/C=C\c1ccc(Cl)cc1)[N+](=O)[O-]: 4
C=C[C@H](S/C=C/c1ccc(Cl)cc1)[N+](=O)[O-]: 0